Conformers of O=C(N[C@@H]1CC[C@H](OC(F)(F)F)CC1)[C@H]1CN[C@H]2CC[C@H]21 (calculated, isolated molecules, atoms numbered as in the SMILES, hydrogens last, from a machine-learned potential, ±0.1 kcal/mol)

conformer: shape | ΔE (kcal/mol)
1: O1-C2-N3-C4 -2°; C2-N3-C4-C5 -158°; C6-C7-O8-C9 107°; C7-O8-C9-F10 63°; O1-C2-C15-C16 23°; N3 on C4 axial; O8 on C7 equatorial | 0.00
2: O1-C2-N3-C4 2°; C2-N3-C4-C5 -158°; C6-C7-O8-C9 137°; C7-O8-C9-F10 56°; O1-C2-C15-C16 -170°; N3 on C4 equatorial; O8 on C7 axial | 0.14
3: O1-C2-N3-C4 -5°; C2-N3-C4-C5 -76°; C6-C7-O8-C9 135°; C7-O8-C9-F10 178°; O1-C2-C15-C16 -147°; N3 on C4 equatorial; O8 on C7 axial | 0.25
4: O1-C2-N3-C4 177°; C2-N3-C4-C5 -103°; C6-C7-O8-C9 114°; C7-O8-C9-F10 62°; O1-C2-C15-C16 -17°; N3 on C4 equatorial; O8 on C7 axial | 1.85
5: O1-C2-N3-C4 176°; C2-N3-C4-C5 -88°; C6-C7-O8-C9 171°; C7-O8-C9-F10 -162°; O1-C2-C15-C16 -22°; N3 on C4 equatorial; O8 on C7 axial | 2.36